Calculated reaction thermochemistry (isolated molecules, 298.15 K, ±0.6 kcal/mol)

reaction: type, reaction enthalpy (kcal/mol), Gibbs energy of reaction (kcal/mol)
C#CCCC(Br)CC=O + [H][H] (hydrogen) → C=CCCC(Br)CC=O: hydrogenation of the C#C bond to C=C, -40.8, -31.6
C#CCCC(Br)CC=O + N (ammonia) → C#CCCC(N)CC=O + Br (hydrogen bromide): exchange of bromine for amino, 3.3, 4.2
C#CCCC(Br)CC=O → C#CCCC=CC=O + Br (hydrogen bromide): loss of hydrogen bromide, 13.9, 3.0
C#CCCC(Br)CC=O + C (methane) → C#CCCC(Br)CC + C=O (formaldehyde): exchange of groups with methane, 8.8, 7.9
C#CCCC(Br)CC=O + CN (methylamine) → C#CCCC(Br)CC=NC + O (water): imine formation with methylamine, -5.8, -4.1
C#CCCC(Br)CC=O + NO (hydroxylamine) → C#CCCC(Br)CC=NO + O (water): oxime formation, -13.3, -11.6
C#CCCC(Br)CC=O + ClCl (chlorine) → C#CCC(Cl)C(Br)CC=O + Cl (hydrogen chloride): chlorination of a saturated carbon, -28.2, -27.3
C#CCCC(Br)CC=O → C#CCC=CCC=O + Br (hydrogen bromide): loss of hydrogen bromide, 17.9, 6.7
BrC12CCCC1CCS2 + OO (hydrogen peroxide) → O=S1CCC2CCCC21Br + O (water): oxidation of the sulfur atom with hydrogen peroxide, -49.9, -48.2
BrC12CCCC1CCS2 + Cl (hydrogen chloride) → ClC12CCCC1CCS2 + Br (hydrogen bromide): exchange of bromine for chlorine, 1.8, 1.8
BrC12CCCC1CCS2 + N (ammonia) → NC12CCCC1CCS2 + Br (hydrogen bromide): exchange of bromine for amino, 1.7, 2.5
BrC12CCCC1CCS2 → C1=C2SCCC2CC1 + Br (hydrogen bromide): loss of hydrogen bromide, 15.9, 4.9
BrC12CCCC1CCS2 + ClCl (chlorine) → ClC12CCCC1(Br)SCC2 + Cl (hydrogen chloride): chlorination of a saturated carbon, -29.3, -28.6
BrC12CCCC1CCS2 → C1CC2=C(C1)SCC2 + Br (hydrogen bromide): loss of hydrogen bromide, 16.1, 4.7
BrC12CCCC1CCS2 + ClCl (chlorine) → ClC1CCC2CCSC12Br + Cl (hydrogen chloride): chlorination of a saturated carbon, -28.9, -28.2
C1CC2CCC2CNO1 + [H][H] (hydrogen) → CCC1CCCONC1: opening of the four-membered ring with hydrogen, -33.6, -26.2
C1CC2CCC2CNO1 + ClCl (chlorine) → ClC12CCC1CCONC2 + Cl (hydrogen chloride): chlorination of a saturated carbon, -32.1, -31.0
C1CC2CCC2CNO1 + [H][H] (hydrogen) → CCC1CCNOCC1: opening of the four-membered ring with hydrogen, -33.2, -25.9
C1CC2CCC2CNO1 + ClCl (chlorine) → ClC1NOCCC2CCC21 + Cl (hydrogen chloride): chlorination of a saturated carbon, -34.6, -33.9
O=C1CCC(c2ccccc2)CC1F + ClCl (chlorine) → O=C1CCC(c2ccc(Cl)cc2)CC1F + Cl (hydrogen chloride): chlorination of the aromatic ring, -29.3, -28.7
O=C1CCC(c2ccccc2)CC1F + C#N (hydrogen cyanide) → N#CC1(O)CCC(c2ccccc2)CC1F: addition of hydrogen cyanide to the carbonyl group, -16.0, -4.3
O=C1CCC(c2ccccc2)CC1F + O[N+](=O)[O-] (nitric acid) → O=C1CCC(c2ccc([N+](=O)[O-])cc2)CC1F + O (water): nitration of the aromatic ring with nitric acid, -30.4, -28.9
O=C1CCC(c2ccccc2)CC1F + NO (hydroxylamine) → ON=C1CCC(c2ccccc2)CC1F + O (water): oxime formation, -11.9, -10.1
O=C1CCC(c2ccccc2)CC1F + O (water) → OC1(O)CCC(c2ccccc2)CC1F: hydration of the carbonyl group, -10.3, 1.7
O=C1CCC(c2ccccc2)CC1F + ClCl (chlorine) → O=C1CCC(c2ccccc2Cl)CC1F + Cl (hydrogen chloride): chlorination of the aromatic ring, -28.7, -28.0
O=C1CCC(c2ccccc2)CC1F + [H][H] (hydrogen) → OC1CCC(c2ccccc2)CC1F: hydrogenation of the C=O bond, -19.6, -10.5
O=C1CCC(c2ccccc2)CC1F + ClCl (chlorine) → O=C1CCC(c2ccccc2)CC1(F)Cl + Cl (hydrogen chloride): chlorination of a saturated carbon, -30.7, -29.8